Conformers of CO/C=C/[C@H]1C[C@@H]1[SiH3], computed (gas phase, atoms numbered as in the SMILES, hydrogens last, ±0.4 kJ/mol)

conformer,shape,energy above the lowest (kJ/mol)
1,C1-O2-C3-C4 0°; C3-C4-C5-C6 30°,0.00
2,C1-O2-C3-C4 0°; C3-C4-C5-C6 -101°,0.07
3,C1-O2-C3-C4 168°; C3-C4-C5-C6 -98°,9.04
4,C1-O2-C3-C4 -165°; C3-C4-C5-C6 26°,9.10
5,C1-O2-C3-C4 -169°; C3-C4-C5-C6 -35°,16.80